Computed conformers (isolated molecules, atoms numbered as in the SMILES, hydrogens last, machine-learned potential, ±0.004 eV)

**CS(=O)(=O)/C=C/C(=O)CC(F)(F)F**

conformer: shape | energy above the lowest (eV)
1: C1-S2-C5-C6 117°; C5-C6-C7-O8 1°; C6-C7-C9-C10 -75°; C7-C9-C10-F11 -57° | 0.000
2: C1-S2-C5-C6 115°; C5-C6-C7-O8 -2°; C6-C7-C9-C10 -73°; C7-C9-C10-F11 64° | 0.000
3: C1-S2-C5-C6 -115°; C5-C6-C7-O8 -178°; C6-C7-C9-C10 -88°; C7-C9-C10-F11 -57° | 0.019
4: C1-S2-C5-C6 -119°; C5-C6-C7-O8 -8°; C6-C7-C9-C10 180°; C7-C9-C10-F11 -62° | 0.020

**CS(=O)(=O)/C=C\C(=O)CC(F)(F)F**

1: C1-S2-C5-C6 -87°; C5-C6-C7-O8 78°; C6-C7-C9-C10 -52°; C7-C9-C10-F11 68° | 0.000
2: C1-S2-C5-C6 -87°; C5-C6-C7-O8 79°; C6-C7-C9-C10 -62°; C7-C9-C10-F11 -55° | 0.002
3: C1-S2-C5-C6 -118°; C5-C6-C7-O8 -106°; C6-C7-C9-C10 29°; C7-C9-C10-F11 47° | 0.065

**CS(=O)(=O)/C=C/C(=O)CC1CCC1**

1: C1-S2-C5-C6 -118°; C5-C6-C7-O8 -5°; C6-C7-C9-C10 178°; C7-C9-C10-C11 -175° | 0.000
2: C1-S2-C5-C6 -118°; C5-C6-C7-O8 -9°; C6-C7-C9-C10 -173°; C7-C9-C10-C11 172° | 0.034
3: C1-S2-C5-C6 119°; C5-C6-C7-O8 9°; C6-C7-C9-C10 -77°; C7-C9-C10-C11 -72° | 0.044
4: C1-S2-C5-C6 -112°; C5-C6-C7-O8 -180°; C6-C7-C9-C10 -81°; C7-C9-C10-C11 -63° | 0.051
5: C1-S2-C5-C6 -117°; C5-C6-C7-O8 -3°; C6-C7-C9-C10 -124°; C7-C9-C10-C11 176° | 0.058

**CS(=O)(=O)/C=C/C(=O)CCc1ccccc1**

1: C1-S2-C5-C6 -109°; C5-C6-C7-O8 10°; C6-C7-C9-C10 95°; C7-C9-C10-C11 -56°; C9-C10-C11-C12 -72° | 0.000
2: C1-S2-C5-C6 -120°; C5-C6-C7-O8 -8°; C6-C7-C9-C10 -85°; C7-C9-C10-C11 58°; C9-C10-C11-C12 -101° | 0.016
3: C1-S2-C5-C6 116°; C5-C6-C7-O8 -1°; C6-C7-C9-C10 -167°; C7-C9-C10-C11 73°; C9-C10-C11-C12 -100° | 0.020
4: C1-S2-C5-C6 -118°; C5-C6-C7-O8 -7°; C6-C7-C9-C10 -179°; C7-C9-C10-C11 180°; C9-C10-C11-C12 -86° | 0.027

**CS(=O)(=O)/C=C\C(=O)CCc1ccccc1**

1: C1-S2-C5-C6 -86°; C5-C6-C7-O8 82°; C6-C7-C9-C10 -102°; C7-C9-C10-C11 58°; C9-C10-C11-C12 -100° | 0.000
2: C1-S2-C5-C6 85°; C5-C6-C7-O8 -78°; C6-C7-C9-C10 -170°; C7-C9-C10-C11 179°; C9-C10-C11-C12 98° | 0.001
3: C1-S2-C5-C6 84°; C5-C6-C7-O8 -79°; C6-C7-C9-C10 -170°; C7-C9-C10-C11 177°; C9-C10-C11-C12 -75° | 0.002
4: C1-S2-C5-C6 83°; C5-C6-C7-O8 -81°; C6-C7-C9-C10 -175°; C7-C9-C10-C11 72°; C9-C10-C11-C12 -103° | 0.036

**CS(=O)(=O)/C=C/C(=O)CF**

1: C1-S2-C5-C6 118°; C5-C6-C7-O8 5°; C6-C7-C9-F10 1° | 0.000
2: C1-S2-C5-C6 -116°; C5-C6-C7-O8 168°; C6-C7-C9-F10 -32° | 0.039
3: C1-S2-C5-C6 -115°; C5-C6-C7-O8 -169°; C6-C7-C9-F10 28° | 0.062